Calculated bonds broken and formed (isolated molecules, 298.15 K, bond dissociation enthalpies in kJ/mol, ±2 kJ/mol):

CCCC(C)(C)[N+](=O)[O-] + hydrogen bromide, Br → CC(Br)CC(C)(C)[N+](=O)[O-] + hydrogen, [H][H]: ΔH 54 kJ/mol
  broken: C-H in CCCC(C)(C)[N+](=O)[O-] 412, Br-H in hydrogen bromide, Br 365
  formed: C-Br in CC(Br)CC(C)(C)[N+](=O)[O-] 288, H-H in hydrogen, [H][H] 435

CN(C)C(C)(C)C + chloromethane, CCl → methane, C + CN(CCl)C(C)(C)C: ΔH -48 kJ/mol
  broken: H-C in CN(C)C(C)(C)C 381, C-Cl in chloromethane, CCl 350
  formed: H-C in methane, C 438, C-Cl in CN(CCl)C(C)(C)C 341

CN(C)C(C)(C)CC=O + hydrogen fluoride, F → CN(C)C(C)(C)CF + formaldehyde, C=O: ΔH 81 kJ/mol
  broken: C-C in CN(C)C(C)(C)CC=O 349, F-H in hydrogen fluoride, F 570
  formed: C-F in CN(C)C(C)(C)CF 470, C-H in formaldehyde, C=O 368